Calculated conformers (gas phase, atoms numbered as in the SMILES, hydrogens last, from a machine-learned potential, ±0.004 eV)

O=[N+]([O-])[C@]12CCN[C@H]1CNC[C@@H]2/C=N/C1CCCCC1

{"conformer": "1", "shape": "O1-N2-C4-C5 -160°; C11-C12-C13-N14 -141°; C13-N14-C15-C16 -119°; N2 on C4 axial; C5 on C4 equatorial; N7 on C8 axial; C13 on C12 equatorial; N14 on C15 equatorial", "relative_energy_ev": 0.000}
{"conformer": "2", "shape": "O1-N2-C4-C5 -30°; C11-C12-C13-N14 127°; C13-N14-C15-C16 -120°; N2 on C4 axial; C5 on C4 equatorial; N7 on C8 axial; C13 on C12 equatorial; N14 on C15 equatorial", "relative_energy_ev": 0.025}
{"conformer": "3", "shape": "O1-N2-C4-C5 -143°; C11-C12-C13-N14 132°; C13-N14-C15-C16 -121°; N2 on C4 axial; C5 on C4 equatorial; N7 on C8 axial; C13 on C12 equatorial; N14 on C15 equatorial", "relative_energy_ev": 0.040}
{"conformer": "4", "shape": "O1-N2-C4-C5 -36°; C11-C12-C13-N14 -10°; C13-N14-C15-C16 -128°; N2 on C4 axial; C5 on C4 equatorial; N7 on C8 axial; C13 on C12 equatorial; N14 on C15 equatorial", "relative_energy_ev": 0.042}
{"conformer": "5", "shape": "O1-N2-C4-C5 -34°; C11-C12-C13-N14 -16°; C13-N14-C15-C16 109°; N2 on C4 axial; C5 on C4 equatorial; N7 on C8 axial; C13 on C12 equatorial; N14 on C15 axial", "relative_energy_ev": 0.081}

O=[N+]([O-])[C@]12CCN[C@H]1CNC[C@@H]2/C=N\C1CCCCC1

{"conformer": "1", "shape": "O1-N2-C4-C5 -61°; C11-C12-C13-N14 126°; C13-N14-C15-C16 -100°; N2 on C4 equatorial; C5 on C4 axial; N7 on C8 equatorial; C13 on C12 axial; N14 on C15 equatorial", "relative_energy_ev": 0.000}
{"conformer": "2", "shape": "O1-N2-C4-C5 8°; C11-C12-C13-N14 85°; C13-N14-C15-C16 121°", "relative_energy_ev": 0.138}